Reaction enthalpies from bond strengths, computed (gas phase, 298.15 K, bond dissociation enthalpies in kcal/mol, from a machine-learned potential, ±0.5 kcal/mol)

COC(C)(O)C(C)C + [H][H] -> COC(C)O + CCC; broken C-C in COC(C)(O)C(C)C 85.1, H-H in [H][H] 104.1; formed C-H in COC(C)O 96.4, C-H in CCC 98.4; ΔH 189.2 - 194.8 = -5.6 kcal/mol

C=CC(C)(O)C#N + OO -> C=CC(C)(O)O + N#CO; broken C-C in C=CC(C)(O)C#N 96.9, O-O in OO 50.1; formed C-O in C=CC(C)(O)O 83.6, C-O in N#CO 117.6; ΔH 147.0 - 201.2 = -54.2 kcal/mol